Bonds broken and formed (computed, isolated molecules, 298.15 K, bond dissociation enthalpies in kJ/mol, ±2 kJ/mol):

CC(C)(C)c1cccc(CCBr)c1 + [H][H] → BrCCc1ccccc1 + CC(C)C
Broken: C-C in CC(C)(C)c1cccc(CCBr)c1 412.0, H-H in [H][H] 435.4
Formed: C-H in BrCCc1ccccc1 471.5, C-H in CC(C)C 404.9
ΔH = 847.4 - 876.4 = -29.0 kJ/mol